**Geometry (calculated, isolated molecules, Å, at the energy minimum)**

C[C@H](CN(C)C)[C@@H]1CCC[C@@](N)(NC(F)(F)F)C1, C12H24F3N3

Rotational constants (GHz): 0.773, 0.183, 0.174

42
C[C@H](CN(C)C)[C@@H]1CCC[C@@](N)(NC(F)(F)F)C1
C 1.346 -1.729 1.374
C 0.416 -1.383 0.216
C 1.003 -1.897 -1.098
N 1.050 -3.351 -1.180
C 1.956 -3.764 -2.236
C -0.266 -3.911 -1.427
C 0.070 0.111 0.106
C 1.264 1.020 -0.185
C 0.808 2.465 -0.351
C 0.051 2.949 0.881
C -1.134 2.054 1.257
N -1.736 2.394 2.548
N -2.181 2.088 0.225
C -2.692 3.303 -0.233
F -3.865 3.088 -0.829
F -2.911 4.241 0.722
F -1.885 3.895 -1.119
C -0.658 0.604 1.352
H 2.284 -1.176 1.305
H 0.894 -1.511 2.341
H 1.584 -2.791 1.343
H -0.534 -1.899 0.386
H 0.437 -1.477 -1.949
H 2.029 -1.534 -1.188
H 1.997 -4.851 -2.278
H 2.957 -3.389 -2.031
H 1.642 -3.395 -3.226
H -0.952 -3.653 -0.624
H -0.694 -3.552 -2.377
H -0.194 -4.997 -1.473
H -0.623 0.213 -0.736
H 1.985 0.958 0.636
H 1.780 0.694 -1.089
H 1.668 3.115 -0.523
H 0.168 2.543 -1.230
H -0.278 3.982 0.763
H 0.724 2.932 1.743
H -1.073 2.215 3.292
H -1.969 3.378 2.582
H -2.955 1.508 0.521
H -1.522 -0.030 1.573
H 0.009 0.541 2.217

C[C@H](CN(C)C)[C@@H]1CCCCN[C@@H]1Cn1ccnc1, C15H28N4

Rotational constants (GHz): 0.384, 0.295, 0.186

47
C[C@H](CN(C)C)[C@@H]1CCCCN[C@@H]1Cn1ccnc1
C 0.731 1.354 2.698
C 0.140 0.983 1.339
C -1.325 0.585 1.553
N -2.147 1.667 2.081
C -2.445 2.643 1.049
C -3.387 1.134 2.614
C 0.946 -0.151 0.670
C 2.419 0.225 0.426
C 3.372 -0.922 0.766
C 3.325 -2.101 -0.202
C 1.926 -2.587 -0.562
N 1.206 -1.579 -1.338
C 0.293 -0.704 -0.611
C -0.118 0.407 -1.578
N -0.733 -0.132 -2.776
C -1.988 -0.688 -2.865
C -2.106 -1.128 -4.156
N -0.957 -0.863 -4.862
C -0.161 -0.271 -4.000
H 1.713 1.813 2.619
H 0.068 2.051 3.206
H 0.825 0.461 3.321
H 0.183 1.865 0.693
H -1.781 0.194 0.630
H -1.342 -0.233 2.280
H -3.070 3.431 1.464
H -1.531 3.102 0.677
H -2.981 2.193 0.196
H -3.172 0.438 3.424
H -3.980 0.605 1.850
H -3.994 1.947 3.010
H 0.941 -0.973 1.396
H 2.564 0.525 -0.614
H 2.686 1.083 1.040
H 3.137 -1.269 1.777
H 4.396 -0.545 0.801
H 3.896 -2.931 0.219
H 3.810 -1.816 -1.138
H 1.375 -2.896 0.336
H 2.022 -3.475 -1.186
H 0.695 -2.023 -2.088
H -0.617 -1.246 -0.318
H 0.764 0.967 -1.884
H -0.823 1.095 -1.115
H -2.662 -0.704 -2.028
H -2.950 -1.611 -4.616
H 0.838 0.079 -4.197

C[C@H](CN(C)C)[C@H]1SC[C@H]([N+](=O)[O-])[C@H]2CCC[C@H](F)[C@H]2S1, C14H25FN2O2S2

Rotational constants (GHz): 0.367, 0.189, 0.150

46
C[C@H](CN(C)C)[C@H]1SC[C@H]([N+](=O)[O-])[C@H]2CCC[C@H](F)[C@H]2S1
C 1.308 -3.185 0.633
C -0.025 -2.701 0.072
C -0.039 -2.857 -1.448
N -1.241 -2.337 -2.080
C -2.408 -3.139 -1.755
C -1.064 -2.278 -3.519
C -0.369 -1.259 0.465
S -0.816 -1.242 2.219
C -1.254 0.487 2.500
C -0.048 1.431 2.522
N -0.239 2.414 3.648
O -1.295 3.029 3.676
O 0.672 2.542 4.452
C 0.189 2.259 1.254
C 1.567 2.919 1.304
C 1.851 3.737 0.050
C 1.733 2.866 -1.195
C 0.371 2.215 -1.264
F -0.592 3.224 -1.385
C 0.018 1.416 -0.014
S 0.981 -0.127 0.005
H 2.140 -2.623 0.205
H 1.346 -3.073 1.715
H 1.455 -4.237 0.392
H -0.816 -3.325 0.498
H 0.106 -3.925 -1.686
H 0.813 -2.314 -1.861
H -2.289 -4.189 -2.066
H -2.602 -3.118 -0.684
H -3.279 -2.728 -2.261
H -0.212 -1.643 -3.758
H -0.890 -3.272 -3.961
H -1.954 -1.851 -3.979
H -1.233 -0.950 -0.122
H -1.720 0.473 3.485
H -2.016 0.817 1.796
H 0.851 0.881 2.788
H -0.583 3.034 1.216
H 2.322 2.133 1.408
H 1.643 3.548 2.192
H 1.143 4.564 -0.019
H 2.849 4.170 0.108
H 2.486 2.074 -1.174
H 1.893 3.446 -2.104
H 0.269 1.575 -2.140
H -1.024 1.117 -0.127

C[C@H](CN(C)C)N(C[C@H]1CC[C@H](O)CC[C@H]1CN)c1nsc(Cl)n1, C16H30ClN5OS

Rotational constants (GHz): 0.244, 0.145, 0.114

54
C[C@H](CN(C)C)N(C[C@H]1CC[C@H](O)CC[C@H]1CN)c1nsc(Cl)n1
C 2.514 -1.134 2.385
C 1.092 -1.010 1.844
C 0.159 -2.015 2.514
N -1.225 -1.851 2.105
C -1.888 -0.782 2.831
C -1.972 -3.088 2.250
N 1.057 -1.058 0.375
C 1.122 0.256 -0.269
C -0.202 1.042 -0.193
C 0.072 2.496 0.220
C 1.058 3.243 -0.683
C 0.451 3.955 -1.881
O -0.020 5.218 -1.404
C -0.681 3.203 -2.573
C -0.506 1.686 -2.674
C -1.067 0.934 -1.461
C -1.389 -0.510 -1.834
N -2.159 -1.174 -0.786
C 1.484 -2.163 -0.289
N 1.688 -3.326 0.318
S 2.135 -4.430 -0.822
C 2.042 -3.266 -2.067
Cl 2.386 -3.628 -3.696
N 1.687 -2.092 -1.657
H 2.910 -2.130 2.200
H 2.523 -0.950 3.459
H 3.169 -0.403 1.911
H 0.726 -0.010 2.084
H 0.273 -1.899 3.604
H 0.484 -3.018 2.255
H -1.330 0.147 2.738
H -1.989 -1.015 3.902
H -2.880 -0.620 2.411
H -1.491 -3.874 1.671
H -2.983 -2.944 1.872
H -2.040 -3.417 3.298
H 1.441 0.112 -1.297
H 1.910 0.826 0.235
H -0.794 0.593 0.609
H -0.866 3.052 0.280
H 0.481 2.478 1.234
H 1.825 2.556 -1.044
H 1.582 4.008 -0.109
H 1.256 4.130 -2.604
H -0.527 5.632 -2.105
H -0.808 3.630 -3.571
H -1.602 3.413 -2.025
H 0.544 1.430 -2.849
H -1.044 1.335 -3.557
H -2.027 1.399 -1.212
H -2.011 -0.484 -2.731
H -0.466 -1.035 -2.107
H -1.585 -1.395 0.025
H -2.520 -2.053 -1.133

C[C@H](CN(C)C)N(C[C@H]1CC[C@H](O)CC[C@@H]1CN)c1nsc(Cl)n1, C16H30ClN5OS

Rotational constants (GHz): 0.263, 0.131, 0.113

54
C[C@H](CN(C)C)N(C[C@H]1CC[C@H](O)CC[C@@H]1CN)c1nsc(Cl)n1
C 3.168 1.731 1.311
C 2.578 0.965 0.130
C 1.664 1.871 -0.686
N 1.071 1.222 -1.841
C 0.129 2.120 -2.479
C 2.068 0.776 -2.796
N 1.887 -0.252 0.561
C 0.666 -0.133 1.349
C -0.635 -0.223 0.537
C -0.628 -1.476 -0.336
C -1.854 -1.717 -1.214
C -3.068 -2.177 -0.428
O -3.861 -2.978 -1.307
C -3.912 -1.041 0.143
C -3.135 0.175 0.647
C -1.863 -0.115 1.464
C -1.707 0.959 2.543
N -1.403 2.265 1.951
C 2.541 -1.438 0.541
N 2.065 -2.517 1.150
S 3.104 -3.764 0.861
C 4.142 -2.766 -0.055
Cl 5.579 -3.338 -0.771
N 3.734 -1.542 -0.156
H 3.832 1.086 1.884
H 3.744 2.584 0.953
H 2.390 2.108 1.974
H 3.401 0.635 -0.495
H 0.856 2.241 -0.050
H 2.264 2.749 -0.987
H -0.359 1.611 -3.309
H 0.612 3.031 -2.868
H -0.634 2.422 -1.761
H 1.565 0.337 -3.657
H 2.703 1.603 -3.154
H 2.708 0.013 -2.357
H 0.699 0.833 1.847
H 0.680 -0.913 2.112
H -0.663 0.638 -0.132
H 0.245 -1.403 -0.984
H -0.474 -2.355 0.298
H -1.620 -2.516 -1.919
H -2.094 -0.832 -1.810
H -2.708 -2.809 0.392
H -4.670 -3.215 -0.848
H -4.592 -0.716 -0.648
H -4.531 -1.438 0.952
H -3.824 0.771 1.252
H -2.860 0.801 -0.206
H -1.988 -1.066 1.997
H -0.892 0.703 3.220
H -2.625 0.964 3.144
H -2.171 2.561 1.361
H -1.322 2.965 2.677